Geometry, computed (isolated molecules, Å, at the energy minimum)

41
C13H23ClN2O2
C -2.62 0.51 -0.29
H 1.36 0.76 2.32
H -1.16 1.17 2.08
C 0.84 1.12 1.44
C -0.21 -1.82 0.92
H -3.07 0.15 0.64
N 4.18 0.40 0.35
H -3.27 1.28 -0.68
C 4.35 0.74 1.74
C -2.63 -0.62 -1.31
C -0.59 0.67 1.29
H 1.03 2.35 -0.26
H -0.56 0.88 -0.86
C 2.94 2.34 0.83
H 4.11 -0.11 2.38
H -2.55 -2.28 0.02
H -0.01 -1.06 -1.09
H 3.35 1.57 -1.21
H 3.03 3.42 0.83
C -1.23 1.10 -0.02
O 3.46 1.84 2.05
C -2.00 -1.93 -0.86
H -2.17 -2.67 -1.65
H -0.74 -0.90 2.61
H -1.30 2.19 0.02
H -4.00 -2.59 -2.72
C 1.50 1.94 0.63
H -0.53 -2.74 1.39
H 5.37 1.08 1.92
H 3.38 -0.21 0.27
H -5.27 -1.42 -3.07
C 3.84 1.69 -0.24
H -0.02 -2.79 -0.94
N -0.78 -0.75 1.61
H 4.75 2.28 -0.37
Cl 1.67 -1.98 1.10
C -4.22 -1.53 -2.83
H -3.62 -1.13 -3.65
C -0.50 -1.88 -0.57
O -4.00 -0.81 -1.64
H -2.11 -0.27 -2.21
SMILES: CO[C@H]1CC[C@H](/C=C/[C@@H]2CNCO2)N[C@H](Cl)CC1